# Effects of one substituent (computed, isolated molecules, 298.15 K, machine-learned potential, ±2 kJ/mol)

## Bond dissociation enthalpy

substituent: molecule, product, bond dissociation enthalpy (kJ/mol)
- dimethylamino: CC(=O)Nc1ccc(N(C)C)cc1, CC(=O)Nc1c[c]c(N(C)C)cc1 + [H], 464.9
- isopropenyl: C=C(C)c1ccc(NC(C)=O)cc1, C=C(C)c1[c]cc(NC(C)=O)cc1 + [H], 467.6
- isopropyl: CC(=O)Nc1ccc(C(C)C)cc1, CC(=O)Nc1c[c]c(C(C)C)cc1 + [H], 469.0
- ethyl: CCc1ccc(NC(C)=O)cc1, CCc1[c]cc(NC(C)=O)cc1 + [H], 470.3
- aminomethyl: CC(=O)Nc1ccc(CN)cc1, CC(=O)Nc1c[c]c(CN)cc1 + [H], 470.5
- H: CC(=O)Nc1ccccc1, CC(=O)Nc1c[c]ccc1 + [H], 470.9
- formyl: CC(=O)Nc1ccc(C=O)cc1, CC(=O)Nc1c[c]c(C=O)cc1 + [H], 473.8
- methoxycarbonyl: COC(=O)c1ccc(NC(C)=O)cc1, COC(=O)c1[c]cc(NC(C)=O)cc1 + [H], 475.3
- phenoxy: CC(=O)Nc1ccc(Oc2ccccc2)cc1, CC(=O)Nc1c[c]c(Oc2ccccc2)cc1 + [H], 475.5
- ethynyl: C#Cc1ccc(NC(C)=O)cc1, C#Cc1[c]cc(NC(C)=O)cc1 + [H], 476.4
- trifluoromethyl: CC(=O)Nc1ccc(C(F)(F)F)cc1, CC(=O)Nc1c[c]c(C(F)(F)F)cc1 + [H], 477.1
- methylsulfonyl: CC(=O)Nc1ccc(S(C)(=O)=O)cc1, CC(=O)Nc1c[c]c(S(C)(=O)=O)cc1 + [H], 478.0
- chloro: CC(=O)Nc1ccc(Cl)cc1, CC(=O)Nc1c[c]c(Cl)cc1 + [H], 478.3
- fluoro: CC(=O)Nc1ccc(F)cc1, CC(=O)Nc1c[c]c(F)cc1 + [H], 481.3

## Proton affinity

substituent: molecule, product, proton affinity (kJ/mol)
- cyano: N#Cc1cnc(N)cn1, N#Cc1cnc(N)c[nH+]1, 856.1
- nitro: Nc1cnc([N+](=O)[O-])cn1, Nc1c[nH+]c([N+](=O)[O-])cn1, 858.2
- fluoro: Nc1cnc(F)cn1, Nc1c[nH+]c(F)cn1, 864.5
- trifluoromethyl: Nc1cnc(C(F)(F)F)cn1, Nc1c[nH+]c(C(F)(F)F)cn1, 869.8
- chloro: Nc1cnc(Cl)cn1, Nc1c[nH+]c(Cl)cn1, 884.5
- methylsulfonyl: CS(=O)(=O)c1cnc(N)cn1, CS(=O)(=O)c1cnc(N)c[nH+]1, 887.1
- bromo: Nc1cnc(Br)cn1, Nc1c[nH+]c(Br)cn1, 888.7
- hydroxy: Nc1cnc(O)cn1, Nc1c[nH+]c(O)cn1, 893.6
- carboxy: Nc1cnc(C(=O)O)cn1, Nc1c[nH+]c(C(=O)O)cn1, 902.8
- acetyl: CC(=O)c1cnc(N)cn1, CC(=O)c1cnc(N)c[nH+]1, 915.7
- methylthio: CSc1cnc(N)cn1, CSc1cnc(N)c[nH+]1, 917.1
- acetoxy: CC(=O)Oc1cnc(N)cn1, CC(=O)Oc1cnc(N)c[nH+]1, 921.0
- vinyl: C=Cc1cnc(N)cn1, C=Cc1cnc(N)c[nH+]1, 921.4
- cyclopropyl: Nc1cnc(C2CC2)cn1, Nc1c[nH+]c(C2CC2)cn1, 929.7
- ethyl: CCc1cnc(N)cn1, CCc1cnc(N)c[nH+]1, 930.0
- isopropyl: CC(C)c1cnc(N)cn1, CC(C)c1cnc(N)c[nH+]1, 933.2
- phenyl: Nc1cnc(-c2ccccc2)cn1, Nc1c[nH+]c(-c2ccccc2)cn1, 935.4
- hydroxymethyl: Nc1cnc(CO)cn1, Nc1c[nH+]c(CO)cn1, 937.1
- tert-butyl: CC(C)(C)c1cnc(N)cn1, CC(C)(C)c1cnc(N)c[nH+]1, 939.7
- benzyl: Nc1cnc(Cc2ccccc2)cn1, Nc1c[nH+]c(Cc2ccccc2)cn1, 950.5